# Conformers (calculated, gas phase, atoms numbered as in the SMILES, hydrogens last, ±0.1 kcal/mol)

## C=C(C)[C@H]1CCOC1=O

| conformer | shape | energy above the lowest (kcal/mol) |
| --- | --- | --- |
| 1 | C1-C2-C4-C5 117° | 0.00 |
| 2 | C1-C2-C4-C5 -7° | 0.22 |
| 3 | C1-C2-C4-C5 -111° | 1.04 |

## C=C(C)[C@H]1COC(=O)[C@H]1C(F)F

| conformer | shape | energy above the lowest (kcal/mol) |
| --- | --- | --- |
| 1 | C1-C2-C4-C5 -9°; C7-C9-C10-F11 67° | 0.00 |
| 2 | C1-C2-C4-C5 -43°; C7-C9-C10-F11 171° | 0.61 |
| 3 | C1-C2-C4-C5 -8°; C7-C9-C10-F11 50° | 0.91 |
| 4 | C1-C2-C4-C5 135°; C7-C9-C10-F11 44° | 2.05 |
| 5 | C1-C2-C4-C5 151°; C7-C9-C10-F11 49° | 2.14 |

## C=C(C)[C@H]1COC(=O)[C@@H]1C(F)F

| conformer | shape | energy above the lowest (kcal/mol) |
| --- | --- | --- |
| 1 | C1-C2-C4-C5 125°; C7-C9-C10-F11 -64° | 0.00 |
| 2 | C1-C2-C4-C5 103°; C7-C9-C10-F11 -71° | 0.11 |
| 3 | C1-C2-C4-C5 -120°; C7-C9-C10-F11 -72° | 0.64 |
| 4 | C1-C2-C4-C5 3°; C7-C9-C10-F11 -77° | 1.89 |
| 5 | C1-C2-C4-C5 100°; C7-C9-C10-F11 -168° | 2.06 |